Ring cut from germanium, Ge62H94, heated, 1.5 ps at each temperature, computed:

temperature (K)  bonds left from before heating  pieces  outcome
300              100%                            1       holds its shape
700              100%                            1       holds its shape
1100             100%                            1       holds its shape
1600             100%                            1       holds its shape
2200             95%                             3       loses a piece

Pieces at the end of 2200 K: Ge61H90, GeH2 and H2

---

Snowman cut from germanium, Ge34H36, heated, 1.5 ps at each temperature:

| temperature (K) | bonds left from before heating | pieces | outcome |
| --- | --- | --- | --- |
| 300 | 100% | 1 | holds its shape |
| 700 | 100% | 1 | holds its shape |
| 1100 | 100% | 1 | holds its shape |
| 1600 | 100% | 1 | holds its shape |
| 2200 | 100% | 1 | holds its shape |